Vibrations (computed, isolated molecules, harmonic):

**Cc1c[nH]c(CO)n1, C5H8N2O**

Harmonic vibrations (cm^-1): 48, 124, 152, 227, 280, 337, 346, 466, 560, 639, 662, 706, 748, 763, 977, 990, 1008, 1017, 1069, 1082, 1107, 1198, 1255, 1301, 1358, 1379, 1414, 1421, 1486, 1488, 1506, 1512, 1581, 1621, 3046, 3063, 3111, 3114, 3130, 3275, 3671, 3837
Zero-point energy: 83.0 kcal/mol
Entropy at 298.15 K (vibrations below 60 cm^-1 counted as 60): 367.1 J/(mol K)
Rotational constants (GHz): 6.160, 1.255, 1.084

**Cc1nc(C(C)(C)C)c[nH]1, C8H14N2**

Harmonic vibrations (cm^-1): 50, 53, 124, 168, 230, 250, 281, 291, 308, 321, 345, 369, 441, 493, 502, 576, 665, 707, 728, 765, 847, 948, 956, 964, 973, 989, 1040, 1053, 1054, 1068, 1112, 1191, 1236, 1249, 1276, 1341, 1370, 1394, 1397, 1419, 1423, 1455, 1482, 1495, 1496, 1496, 1506, 1509, 1516, 1525, 1588, 1612, 3025, 3026, 3030, 3045, 3099, 3102, 3103, 3106, 3107, 3122, 3126, 3160, 3280, 3677
Zero-point energy: 132.5 kcal/mol
Entropy at 298.15 K (vibrations below 60 cm^-1 counted as 60): 424.6 J/(mol K)
Rotational constants (GHz): 2.700, 0.868, 0.770

**Cc1nc(C=O)c[nH]1, C5H6N2O**

Harmonic vibrations (cm^-1): 69, 113, 177, 230, 297, 342, 487, 564, 653, 694, 706, 774, 803, 967, 1012, 1020, 1046, 1070, 1107, 1257, 1296, 1374, 1421, 1426, 1434, 1495, 1506, 1586, 1606, 1747, 2972, 3048, 3112, 3164, 3290, 3664
Zero-point energy: 67.9 kcal/mol
Entropy at 298.15 K (vibrations below 60 cm^-1 counted as 60): 357.7 J/(mol K)
Rotational constants (GHz): 6.837, 1.295, 1.096

**Cc1nc(Cc2ccccc2)c[nH]1, C11H12N2**

Harmonic vibrations (cm^-1): 25, 32, 57, 63, 181, 206, 254, 294, 334, 392, 411, 482, 504, 587, 629, 646, 669, 691, 712, 729, 753, 790, 838, 860, 931, 948, 974, 987, 1003, 1004, 1019, 1045, 1050, 1068, 1099, 1110, 1171, 1196, 1198, 1225, 1249, 1257, 1333, 1346, 1361, 1390, 1419, 1455, 1487, 1490, 1495, 1516, 1534, 1586, 1617, 1633, 1655, 3041, 3045, 3080, 3107, 3160, 3171, 3172, 3184, 3194, 3205, 3279, 3676
Zero-point energy: 130.5 kcal/mol
Entropy at 298.15 K (vibrations below 60 cm^-1 counted as 60): 448.2 J/(mol K)
Rotational constants (GHz): 2.515, 0.378, 0.372